## Isomers, computed (gas phase, 298.15 K)

### C7H18N2O2Si (±0.02 eV)

isomer	enthalpy above the lowest of these (eV)
CN(C)[C@H](N[Si](C)(C)C)C(=O)O	0.000
COCNC(=O)[C@H](N)[Si](C)(C)C	0.813

### C9H7FO4 (±0.03 eV)

isomer	enthalpy above the lowest of these (eV)
O=C(O)C(C(=O)O)c1ccc(F)cc1	0.000
COC(=O)c1ccc(F)cc1C(=O)O	0.386

### C16H17N5OS (±0.014 eV)

isomer	enthalpy above the lowest of these (eV)
C(#C[C@H]1COCS[C@@H]2CCCC[C@H]12)c1ncc2ncnnc2n1	0.000
C(#C[C@H]1COCS[C@H]2CCCC[C@H]12)c1ncc2ncnnc2n1	0.114
C(#C[C@H]1COCS[C@@H]2CCCC[C@@H]12)c1ncc2ncnnc2n1	0.225
C(#C[C@H]1COCS[C@H]2CCCC[C@@H]12)c1ncc2ncnnc2n1	0.293

### C9H16S (±0.009 eV)

isomer	enthalpy above the lowest of these (eV)
C1CSC[C@H]2CCC[C@@H]2C1	0.000
C1CSC[C@H]2CCC[C@H]2C1	0.004